Calculated conformers (gas phase, atoms numbered as in the SMILES, hydrogens last, from a machine-learned potential, ±0.1 kcal/mol)

**C/N=C(/CC(=O)O)c1cccs1**

conformer	shape	relative energy (kcal/mol)
1	N2-C3-C4-C5 0°; C3-C4-C5-O6 179°; C4-C5-O7-H18 1°; N2-C3-C8-C9 38°; hydrogen bond O7-H···N2 1.68 Å	0.00
2	N2-C3-C4-C5 14°; C3-C4-C5-O6 165°; C4-C5-O7-H18 7°; N2-C3-C8-C9 -141°; hydrogen bond O7-H···N2 1.69 Å	0.55
3	N2-C3-C4-C5 -115°; C3-C4-C5-O6 13°; C4-C5-O7-H18 -178°; N2-C3-C8-C9 40°	1.99
4	N2-C3-C4-C5 102°; C3-C4-C5-O6 1°; C4-C5-O7-H18 179°; N2-C3-C8-C9 50°	2.31

**C/N=C(\CC(=O)O)c1cccs1**

conformer	shape	relative energy (kcal/mol)
1	N2-C3-C4-C5 104°; C3-C4-C5-O6 112°; C4-C5-O7-H18 178°; N2-C3-C8-C9 -177°	0.00
2	N2-C3-C4-C5 -88°; C3-C4-C5-O6 67°; C4-C5-O7-H18 179°; N2-C3-C8-C9 173°	0.62
3	N2-C3-C4-C5 87°; C3-C4-C5-O6 -14°; C4-C5-O7-H18 179°; N2-C3-C8-C9 -1°	2.34
4	N2-C3-C4-C5 101°; C3-C4-C5-O6 127°; C4-C5-O7-H18 -180°; N2-C3-C8-C9 -4°	2.56

**C/N=C(/CC(=O)OC)C(C)(C)C**

conformer	shape	relative energy (kcal/mol)
1	N2-C3-C4-C5 107°; C3-C4-C5-O6 -7°; C4-C5-O7-C8 178°; N2-C3-C9-C10 174°	0.00
2	N2-C3-C4-C5 109°; C3-C4-C5-O6 -12°; C4-C5-O7-C8 178°; N2-C3-C9-C10 173°	0.02
3	N2-C3-C4-C5 2°; C3-C4-C5-O6 93°; C4-C5-O7-C8 175°; N2-C3-C9-C10 165°	0.77
4	N2-C3-C4-C5 110°; C3-C4-C5-O6 131°; C4-C5-O7-C8 -180°; N2-C3-C9-C10 163°	1.10

**C/N=C(\CC(=O)OC)C(C)(C)C**

conformer	shape	relative energy (kcal/mol)
1	N2-C3-C4-C5 65°; C3-C4-C5-O6 28°; C4-C5-O7-C8 -178°; N2-C3-C9-C10 -122°	0.00
2	N2-C3-C4-C5 -78°; C3-C4-C5-O6 4°; C4-C5-O7-C8 -180°; N2-C3-C9-C10 7°	0.06
3	N2-C3-C4-C5 -61°; C3-C4-C5-O6 141°; C4-C5-O7-C8 -179°; N2-C3-C9-C10 1°	0.25
4	N2-C3-C4-C5 108°; C3-C4-C5-O6 112°; C4-C5-O7-C8 178°; N2-C3-C9-C10 150°	0.96

**C/N=C(/CC(=O)OC)OC**

conformer	shape	relative energy (kcal/mol)
1	N2-C3-C4-C5 102°; C3-C4-C5-O6 13°; C4-C5-O7-C8 -180°; N2-C3-O9-C10 -179°	0.00
2	N2-C3-C4-C5 100°; C3-C4-C5-O6 22°; C4-C5-O7-C8 -179°; N2-C3-O9-C10 179°	0.02
3	N2-C3-C4-C5 113°; C3-C4-C5-O6 157°; C4-C5-O7-C8 -178°; N2-C3-O9-C10 176°	0.48

**C/N=C(/CC(=O)OC)[Si](C)(C)C**

conformer	shape	relative energy (kcal/mol)
1	N2-C3-C4-C5 111°; C3-C4-C5-O6 9°; C4-C5-O7-C8 -180°; N2-C3-Si9-C10 -67°	0.00
2	N2-C3-C4-C5 -113°; C3-C4-C5-O6 -2°; C4-C5-O7-C8 -180°; N2-C3-Si9-C10 -58°	0.00
3	N2-C3-C4-C5 117°; C3-C4-C5-O6 162°; C4-C5-O7-C8 -178°; N2-C3-Si9-C10 177°	1.13